Reaction thermochemistry (calculated, isolated molecules, 298.15 K, ±4 kJ/mol)

reaction: type | heat of reaction (kJ/mol) | Gibbs energy of reaction (kJ/mol)
N#CC(CS)c1ccc(C(F)(F)F)cc1 + chlorine, ClCl -> N#CC(Cl)(CS)c1ccc(C(F)(F)F)cc1 + hydrogen chloride, Cl: chlorination of a saturated carbon | -102 | -97
N#CC(CS)c1ccc(C(F)(F)F)cc1 + nitric acid, O[N+](=O)[O-] -> N#CC(CS)c1ccc(C(F)(F)F)c([N+](=O)[O-])c1 + water, O: nitration of the aromatic ring with nitric acid | -88 | -79
N#CC(CS)c1ccc(C(F)(F)F)cc1 + chlorine, ClCl -> N#CC(CS)c1ccc(C(F)(F)F)cc1Cl + hydrogen chloride, Cl: chlorination of the aromatic ring | -119 | -115
N#CC(CS)c1ccc(C(F)(F)F)cc1 + methane, C -> hydrogen cyanide, C#N + CC(CS)c1ccc(C(F)(F)F)cc1: exchange of groups with methane | 28 | 27